# Calculated hydrogenation of the C=C bond with [H][H] by substituent (gas phase, 298.15 K, ±0.5 kcal/mol)

substituent: molecule | product | reaction enthalpy (kcal/mol)
- acetyl: CC(=O)N1C=CCC1 | CC(=O)N1CCCC1 | -26.0
- benzyl: C1=CN(Cc2ccccc2)CC1 | c1ccc(CN2CCCC2)cc1 | -24.8
- fluoro: FN1C=CCC1 | FN1CCCC1 | -28.5
- 2-hydroxyethyl: OCCN1C=CCC1 | OCCN1CCCC1 | -25.5
- silyl: [SiH3]N1C=CCC1 | [SiH3]N1CCCC1 | -23.4
- trifluoromethyl: FC(F)(F)N1C=CCC1 | FC(F)(F)N1CCCC1 | -25.9
- 4-(trifluoromethyl)phenyl: FC(F)(F)c1ccc(N2C=CCC2)cc1 | FC(F)(F)c1ccc(N2CCCC2)cc1 | -26.5
- carboxy: O=C(O)N1C=CCC1 | O=C(O)N1CCCC1 | -26.7